Enthalpies of isomers (computed, gas phase, 298.15 K)

C9H17NS2 (±0.9 kJ/mol):

isomer                           ΔH relative to the lowest isomer listed (kJ/mol)
CS[C@@H]1[C@@H]2CSCC[C@@H]2CN1C  12.4
CS[C@@H]1[C@H]2CSCC[C@H]2CN1C    5.8
CS[C@@H]1[C@@H]2CSCC[C@H]2CN1C   3.2
CS[C@@H]1[C@H]2CSCC[C@@H]2CN1C   0.0

C8H4F3N (±2 kJ/mol):

isomer                 ΔH relative to the lowest isomer listed (kJ/mol)
C#Cc1ncccc1C(F)(F)F    12.2
C#Cc1cccnc1C(F)(F)F    10.8
C#Cc1ccncc1C(F)(F)F    8.7
C#Cc1cnccc1C(F)(F)F    8.5
C#Cc1cc(C(F)(F)F)ccn1  6.5
C#Cc1ccc(C(F)(F)F)cn1  5.4
C#Cc1cccc(C(F)(F)F)n1  3.9
C#Cc1ccnc(C(F)(F)F)c1  0.8
C#Cc1ccc(C(F)(F)F)nc1  0.0

C9H17NO3 (±1 kJ/mol):

isomer                              ΔH relative to the lowest isomer listed (kJ/mol)
O=[N+]([O-])[C@@H]1CCCCC[C@H]1CCO   3.2
O=[N+]([O-])[C@@H]1CCCCC[C@@H]1CCO  0.0

C10H10O2S (±2 kJ/mol):

isomer                             ΔH relative to the lowest isomer listed (kJ/mol)
O=C[C@@H](/C=C/[C@@H]1CO1)c1cccs1  119.4
C=CCC(=O)C(=O)Cc1cccs1             0.0

C9H9F3O2 (±3 kJ/mol):

isomer                          ΔH relative to the lowest isomer listed (kJ/mol)
C=C[C@@H](C#CC)O/C=C/OC(F)(F)F  22.5
C#CC/C=C\O[C@@H](C=C)OC(F)(F)F  4.7
C#CC/C=C/[C@@H](OC=C)OC(F)(F)F  0.0

C15H24N4O2 (±1.3 kJ/mol):

isomer                                        ΔH relative to the lowest isomer listed (kJ/mol)
O=C(Nc1c[nH]c(O)n1)N[C@@]12CCCCC[C@@H]1CCCC2  2.7
O=C(Nc1c[nH]c(O)n1)N[C@@]12CCCCC[C@H]1CCCC2   0.0